**Interaction energies (computed, gas phase, molecules kept rigid in the shapes that they have in contact, zero with the same shapes far apart, machine-learned potential, ±0.004 eV)**

N[C@@H]1C=CCC1 and formaldehyde, C=O, N···C

| distance (Å) | energy (eV) |
| --- | --- |
| 2.85 | -0.059 |
| 3.05 | -0.158 |
| 3.25 | -0.179 |
| 3.45 | -0.168 |
| 3.65 | -0.145 |
| 3.95 | -0.109 |
| 4.25 | -0.080 |
| 4.75 | -0.048 |
| 5.25 | -0.029 |
| 6.25 | -0.013 |
| 7.25 | -0.007 |
| 9.25 | -0.002 |

dimethyl disulfide, CSSC and nitrogen, N#N, S···N

| distance (Å) | energy (eV) |
| --- | --- |
| 3.25 | -0.030 |
| 3.45 | -0.050 |
| 3.65 | -0.055 |
| 3.85 | -0.053 |
| 4.05 | -0.047 |
| 4.35 | -0.037 |
| 4.65 | -0.028 |
| 5.15 | -0.017 |
| 5.65 | -0.010 |
| 6.65 | -0.004 |
| 7.65 | -0.002 |
| 9.65 | -0.001 |

C[C@@H](N)C=O and uracil, O=c1cc[nH]c(=O)[nH]1, N···H

| distance (Å) | energy (eV) |
| --- | --- |
| 1.46 | -0.240 |
| 1.66 | -0.520 |
| 1.86 | -0.581 |
| 2.06 | -0.547 |
| 2.26 | -0.478 |
| 2.56 | -0.367 |
| 2.86 | -0.275 |
| 3.36 | -0.169 |
| 3.86 | -0.108 |
| 4.86 | -0.050 |
| 5.86 | -0.027 |
| 7.86 | -0.011 |

CC#C[P@@H]C and water, O, C···H

| distance (Å) | energy (eV) |
| --- | --- |
| 1.94 | -0.081 |
| 2.14 | -0.169 |
| 2.34 | -0.188 |
| 2.54 | -0.177 |
| 2.74 | -0.155 |
| 3.04 | -0.120 |
| 3.34 | -0.091 |
| 3.84 | -0.058 |
| 4.34 | -0.039 |
| 5.34 | -0.020 |
| 6.34 | -0.011 |
| 8.34 | -0.004 |